Conformers of CSC/C=C\C(=O)CS(C)(=O)=O (computed, gas phase, atoms numbered as in the SMILES, hydrogens last, ±0.1 kcal/mol)

| conformer | shape | energy above the lowest (kcal/mol) |
| --- | --- | --- |
| 1 | C1-S2-C3-C4 69°; S2-C3-C4-C5 -106°; C4-C5-C6-O7 2°; C5-C6-C8-S9 90°; C6-C8-S9-C10 67° | 0.00 |
| 2 | C1-S2-C3-C4 62°; S2-C3-C4-C5 74°; C4-C5-C6-O7 16°; C5-C6-C8-S9 75°; C6-C8-S9-C10 55° | 1.08 |
| 3 | C1-S2-C3-C4 175°; S2-C3-C4-C5 -83°; C4-C5-C6-O7 -15°; C5-C6-C8-S9 -72°; C6-C8-S9-C10 -52° | 1.82 |
| 4 | C1-S2-C3-C4 -75°; S2-C3-C4-C5 -125°; C4-C5-C6-O7 -22°; C5-C6-C8-S9 88°; C6-C8-S9-C10 66° | 1.83 |
| 5 | C1-S2-C3-C4 171°; S2-C3-C4-C5 119°; C4-C5-C6-O7 26°; C5-C6-C8-S9 -88°; C6-C8-S9-C10 -66° | 2.05 |